# Conformers of CC(=O)CC/C=N\O, computed (isolated molecules, atoms numbered as in the SMILES, hydrogens last, machine-learned potential, ±0.1 kcal/mol)

| conformer | shape | ΔE (kcal/mol) |
| --- | --- | --- |
| 1 | C1-C2-C4-C5 -176°; C2-C4-C5-C6 66°; C4-C5-C6-N7 78°; C6-N7-O8-H17 178° | 0.00 |
| 2 | C1-C2-C4-C5 -173°; C2-C4-C5-C6 -179°; C4-C5-C6-N7 -77°; C6-N7-O8-H17 -178° | 0.81 |
| 3 | C1-C2-C4-C5 93°; C2-C4-C5-C6 -178°; C4-C5-C6-N7 80°; C6-N7-O8-H17 178° | 1.89 |